**Geometry (computed, isolated molecules, Å, at the energy minimum)**

**C#CC[C@H](O)/C=C/c1ccc(OC)cc1, C13H14O2**

29
C13H14O2
C -2.00 4.38 4.38
C -1.97 3.68 3.39
C -1.87 2.79 2.24
C -1.03 1.55 2.59
O 0.27 1.92 3.00
C -0.94 0.64 1.41
C 0.21 0.30 0.81
C 0.35 -0.56 -0.37
C 1.63 -0.93 -0.79
C 1.84 -1.74 -1.90
C 0.74 -2.21 -2.62
O 0.82 -3.00 -3.72
C 2.12 -3.35 -4.16
C -0.55 -1.85 -2.21
C -0.73 -1.04 -1.11
H -2.05 5.01 5.23
H -1.39 3.31 1.41
H -2.86 2.48 1.92
H -1.54 1.02 3.41
H 0.17 2.55 3.72
H -1.89 0.27 1.04
H 1.13 0.68 1.23
H 2.49 -0.57 -0.23
H 2.85 -2.00 -2.19
H 2.65 -3.92 -3.41
H 2.69 -2.46 -4.43
H 1.97 -3.96 -5.05
H -1.39 -2.22 -2.79
H -1.74 -0.78 -0.83

Rotational constants (GHz): 2.797, 0.181, 0.173

**c1cc(/N=N/c2conn2)ncn1, C6H4N6O**

17
C6H4N6O
C 0.51 -1.34 2.80
C 0.68 -0.89 1.50
C -0.42 -0.26 0.93
N -0.45 0.26 -0.40
N 0.69 0.27 -0.94
C 0.65 0.76 -2.24
C -0.36 1.23 -3.03
O 0.15 1.59 -4.19
N 1.58 1.31 -4.11
N 1.81 0.84 -2.98
N -1.57 -0.09 1.58
C -1.61 -0.56 2.83
N -0.63 -1.18 3.48
H 1.31 -1.85 3.31
H 1.60 -1.02 0.95
H -1.41 1.35 -2.86
H -2.53 -0.42 3.36

Rotational constants (GHz): 3.605, 0.345, 0.315